## Electron affinities of radicals (computed, isolated molecules, 298.15 K, ±0.4 kcal/mol)

radical: anion | electron affinity (kcal/mol)
[NH]CC#CCN: [NH-]CC#CCN | 23.6
[NH]CCC#CCO: [NH-]CCC#CCO | 25.0
[NH]CCC#CCF: [NH-]CCC#CCF | 25.2
[NH]CCC#CCC=O: [NH-]CCC#CCC=O | 25.4
[NH]CCC#CCBr: [NH-]CCC#CCBr | 26.1
[NH]CC#CCCO: [NH-]CC#CCCO | 33.4
O=C[CH]C#CCC1CC1: O=C[CH-]C#CCC1CC1 | 46.9
NCC#CCC[O]: NCC#CCC[O-] | 48.0
NCCC#C[CH]C=O: NCCC#C[CH-]C=O | 50.1
NCCC#CC[O]: NCCC#CC[O-] | 51.5
[O]CC#CCC=O: O=CCC#CC[O-] | 52.7
O=C[CH]C#CCS: O=C[CH-]C#CCS | 53.0
O=C[CH]C#CCC=O: O=C[CH-]C#CCC=O | 54.6
O=C[CH]C#CCO: O=C[CH-]C#CCO | 54.8
O=C(O)[CH]C#CCO: O=C(O)[CH-]C#CCO | 54.8
O=CCC#CC[S]: O=CCC#CC[S-] | 56.2
[O]C(=O)CC#CCO: O=C([O-])CC#CCO | 89.7